Calculated interaction energies (isolated molecules, molecules kept rigid in the shapes that they have in contact, zero with the same shapes far apart, from a machine-learned potential, ±0.1 kcal/mol)

OCCCO and toluene (Cc1ccccc1), H···C:

| distance (Å) | energy (kcal/mol) |
| --- | --- |
| 2.06 | -3.7 |
| 2.26 | -6.7 |
| 2.46 | -7.4 |
| 2.66 | -7.0 |
| 2.86 | -6.2 |
| 3.16 | -4.9 |
| 3.46 | -3.7 |
| 3.96 | -2.4 |
| 4.46 | -1.6 |
| 5.46 | -0.7 |
| 6.46 | -0.4 |
| 8.46 | -0.1 |

C=CCOC=C and methylamine (CN), C···N:

| distance (Å) | energy (kcal/mol) |
| --- | --- |
| 2.96 | -1.5 |
| 3.16 | -3.5 |
| 3.36 | -4.0 |
| 3.56 | -3.7 |
| 3.76 | -3.2 |
| 4.06 | -2.4 |
| 4.36 | -1.8 |
| 4.86 | -1.0 |
| 5.36 | -0.6 |
| 6.36 | -0.2 |
| 7.36 | -0.1 |
| 9.36 | 0.0 |